**Bond strengths, calculated (isolated molecules, 298.15 K, some bonds left out, ±2 kJ/mol)**

**CSC1CCCC(C(C)=O)O1**

bond: radicals formed; bond dissociation enthalpy (kJ/mol)
C-S: C[S] + CC(=O)C1CCC[CH]O1; 301
C-S: methyl radical, [CH3] + CC(=O)C1CCCC([S])O1; 316
C-C: CSC1CCC[CH]O1 + acetyl radical, C[C]=O; 339
C-C: CSC1CCCC([C]=O)O1 + methyl radical, [CH3]; 359
C-H: CS[C]1CCCC(C(C)=O)O1 + hydrogen atom, [H]; 388
C-H: [CH2]SC1CCCC(C(C)=O)O1 + hydrogen atom, [H]; 400
C-H: [CH2]C(=O)C1CCCC(SC)O1 + hydrogen atom, [H]; 403
C-H: CSC1[CH]CCC(C(C)=O)O1 + hydrogen atom, [H]; 414
C-H: CSC1C[CH]CC(C(C)=O)O1 + hydrogen atom, [H]; 415
C-H: CSC1CC[CH]C(C(C)=O)O1 + hydrogen atom, [H]; 420

**COC(=O)C1CC1(C)N**

C-O: methyl radical, [CH3] + CC1(N)CC1C([O])=O; 367
C-C: COC(=O)C1C[C]1N + methyl radical, [CH3]; 389
C-N: COC(=O)C1C[C]1C + amino radical, [NH2]; 397
N-H: COC(=O)C1CC1(C)[NH] + hydrogen atom, [H]; 406
C-H: [CH2]OC(=O)C1CC1(C)N + hydrogen atom, [H]; 415
C-H: [CH2]C1(N)CC1C(=O)OC + hydrogen atom, [H]; 417
C-O: methoxy radical, C[O] + CC1(N)CC1[C]=O; 420
C-C: CO[C]=O + CC1(N)[CH]C1; 443
C-H: COC(=O)C1[CH]C1(C)N + hydrogen atom, [H]; 456
C-H: COC(=O)[C]1CC1(C)N + hydrogen atom, [H]; 457

**C=CC1CC(=O)N(N(C)C)C1**

C-N: C=CC1CC(=O)N([N]C)C1 + methyl radical, [CH3]; 284
N-N: C=CC1C[N]C(=O)C1 + C[N]C; 291
C-H: C=C[C]1CC(=O)N(N(C)C)C1 + hydrogen atom, [H]; 347
C-H: C=CC1[CH]N(N(C)C)C(=O)C1 + hydrogen atom, [H]; 390
C-H: [CH2]N(C)N1CC(C=C)CC1=O + hydrogen atom, [H]; 400
C-H: C=CC1[CH]C(=O)N(N(C)C)C1 + hydrogen atom, [H]; 404
C-C: vinyl radical, [CH]=C + CN(C)N1C[CH]CC1=O; 413
C-H: C=[C]C1CC(=O)N(N(C)C)C1 + hydrogen atom, [H]; 454
C-H: [CH]=CC1CC(=O)N(N(C)C)C1 + hydrogen atom, [H]; 466